Reaction enthalpies from bond strengths, calculated (gas phase, 298.15 K, bond dissociation enthalpies in kcal/mol, ±0.5 kcal/mol)

CC(=O)C1CC(CN)C(=O)O1 + N -> CN + NCC1CC(C=O)OC1=O; broken C-C in CC(=O)C1CC(CN)C(=O)O1 87.0, N-H in N 107.2; formed C-N in CN 84.2, C-H in NCC1CC(C=O)OC1=O 90.4; ΔH 194.2 - 174.6 = 19.6 kcal/mol

O=CCC(=O)C(=O)CCCO + F -> O=CF + CC(=O)C(=O)CCCO; broken C-C in O=CCC(=O)C(=O)CCCO 76.3, F-H in F 136.3; formed C-F in O=CF 120.5, C-H in CC(=O)C(=O)CCCO 95.8; ΔH 212.6 - 216.3 = -3.7 kcal/mol

COC(=O)CCCCCC=O + [H][H] -> CCCC=O + CCC(=O)OC; broken C-C in COC(=O)CCCCCC=O 89.4, H-H in [H][H] 104.1; formed C-H in CCCC=O 101.5, C-H in CCC(=O)OC 101.8; ΔH 193.5 - 203.3 = -9.8 kcal/mol